Bonds broken and formed, computed (gas phase, 298.15 K, bond dissociation enthalpies in kJ/mol, from a machine-learned potential, ±1.9 kJ/mol)

C=CC(C)CCS + Cl → SCCCl + C=CCC; broken C-C in C=CC(C)CCS 307, Cl-H in Cl 431; formed C-Cl in SCCCl 351, C-H in C=CCC 353; ΔH 738 - 704 = 34 kJ/mol